## Calculated electron affinities of radicals (isolated molecules, 298.15 K, machine-learned potential, ±1.9 kJ/mol)

| radical | anion | electron affinity (kJ/mol) |
| --- | --- | --- |
| [C]#CC1CCCSC1 | [C-]#CC1CCCSC1 | 298 |